Reaction enthalpies from bond strengths (calculated, isolated molecules, 298.15 K, bond dissociation enthalpies in kcal/mol, ±0.5 kcal/mol)

CSCC(O)COP(=O)(O)O + [H][H] → CSC + O=P(O)(O)OCCO; broken C-C in CSCC(O)COP(=O)(O)O 77.5, H-H in [H][H] 104.1; formed C-H in CSC 93.5, C-H in O=P(O)(O)OCCO 93.4; ΔH 181.6 - 186.9 = -5.3 kcal/mol

CSCC(O)CP(=O)(O)O + N → NCC(O)CP(=O)(O)O + CS; broken C-S in CSCC(O)CP(=O)(O)O 76.0, N-H in N 107.2; formed C-N in NCC(O)CP(=O)(O)O 90.8, S-H in CS 86.1; ΔH 183.2 - 176.9 = 6.3 kcal/mol